## Computed bond dissociation enthalpy by substituent (isolated molecules, 298.15 K, ±0.5 kcal/mol)

substituent	molecule	product	bond dissociation enthalpy (kcal/mol)
difluoromethyl	COC(=O)C#CCC(F)F	COC(=O)C#C[CH]C(F)F + [H]	90.7
hydroxymethyl	COC(=O)C#CCCO	COC(=O)C#C[CH]CO + [H]	89.7
dihydroxyboryl	COC(=O)C#CCB(O)O	COC(=O)C#C[CH]B(O)O + [H]	86.8
phenyl	COC(=O)C#CCc1ccccc1	COC(=O)C#C[CH]c1ccccc1 + [H]	77.8
methoxy	COCC#CC(=O)OC	CO[CH]C#CC(=O)OC + [H]	80.9
H	CC#CC(=O)OC	[CH2]C#CC(=O)OC + [H]	91.0